**Bond lengths and angles (computed, gas phase, atoms numbered as in the SMILES, hydrogens last)**

**C[S@](=O)[C@H]1C(=O)N[C@@H]1S(C)(=O)=O**

bond	length (Å)
C1-S2	1.793
S2=O3	1.486
S2-C4	1.812
C4-C5	1.544
C5=O6	1.195
C5-N7	1.376
N7-C8	1.450
C8-S9	1.795
S9-C10	1.761
S9=O11	1.434
S9=O12	1.433
C8-C4	1.540
C1-H13	1.088
C1-H14	1.089
C1-H15	1.087
C4-H16	1.088
N7-H17	1.008
C8-H18	1.090
C10-H19	1.088
C10-H20	1.088
C10-H21	1.086

angle	value (degrees)
C1-S2-O3	107.2
C1-S2-C4	98.0
O3-S2-C4	103.7
S2-C4-C5	120.4
S2-C4-C8	114.0
C5-C4-C8	85.5
C4-C5-O6	135.7
C4-C5-N7	90.7
O6-C5-N7	133.5
C5-N7-C8	95.6
N7-C8-S9	112.3
N7-C8-C4	88.2
S9-C8-C4	115.0
C8-S9-C10	102.0

**C[S@](=O)[C@@H]1C(=O)N[C@@H]1S(C)(=O)=O**

bond	length (Å)
C1-S2	1.793
S2=O3	1.486
S2-C4	1.813
C4-C5	1.545
C5=O6	1.197
C5-N7	1.370
N7-C8	1.451
C8-S9	1.803
S9-C10	1.758
S9=O11	1.435
S9=O12	1.431
C8-C4	1.551
C1-H13	1.090
C1-H14	1.089
C1-H15	1.087
C4-H16	1.089
N7-H17	1.008
C8-H18	1.090
C10-H19	1.089
C10-H20	1.088
C10-H21	1.087

angle	value (degrees)
C1-S2-O3	107.5
C1-S2-C4	93.1
O3-S2-C4	105.0
S2-C4-C5	115.7
S2-C4-C8	120.2
C5-C4-C8	85.2
C4-C5-O6	135.0
C4-C5-N7	91.0
O6-C5-N7	133.9
C5-N7-C8	95.9
N7-C8-S9	109.9
N7-C8-C4	87.8
S9-C8-C4	121.1
C8-S9-C10	103.9

**O=C1NC[C@H]1CCO**

bond	length (Å)
O1=C2	1.209
C2-N3	1.359
N3-C4	1.465
C4-C5	1.552
C5-C6	1.517
C6-C7	1.525
C7-O8	1.409
C5-C2	1.539
N3-H9	1.006
C4-H10	1.089
C4-H11	1.088
C5-H12	1.090
C6-H13	1.092
C6-H14	1.093
C7-H15	1.097
C7-H16	1.089
O8-H17	0.967

angle	value (degrees)
O1-C2-N3	132.7
O1-C2-C5	135.5
N3-C2-C5	91.8
C2-N3-C4	95.6
N3-C4-C5	87.4
C4-C5-C6	118.1
C4-C5-C2	85.2
C6-C5-C2	117.3
C5-C6-C7	113.0
C6-C7-O8	113.3

**C=CC[C@H]1CC[C@H](COC)C1**

bond	length (Å)
C1=C2	1.332
C2-C3	1.496
C3-C4	1.524
C4-C5	1.527
C5-C6	1.528
C6-C7	1.547
C7-C8	1.514
C8-O9	1.413
O9-C10	1.407
C7-C11	1.545
C11-C4	1.530
C1-H12	1.083
C1-H13	1.080
C2-H14	1.086
C3-H15	1.094
C3-H16	1.094
C4-H17	1.095
C5-H18	1.090
C5-H19	1.094
C6-H20	1.089
C6-H21	1.091
C7-H22	1.092
C8-H23	1.098
C8-H24	1.098
C10-H25	1.086
C10-H26	1.095
C10-H27	1.095
C11-H28	1.089
C11-H29	1.093

angle	value (degrees)
C1-C2-C3	124.8
C2-C3-C4	112.7
C3-C4-C5	114.2
C3-C4-C11	114.2
C5-C4-C11	102.3
C4-C5-C6	103.3
C5-C6-C7	105.2
C6-C7-C8	112.4
C6-C7-C11	105.5
C8-C7-C11	112.5
C7-C8-O9	109.2
C8-O9-C10	111.6
C7-C11-C4	105.5

**C=CC[C@H]1CC[C@@H](COC)C1**

bond	length (Å)
C1=C2	1.332
C2-C3	1.496
C3-C4	1.525
C4-C5	1.536
C5-C6	1.546
C6-C7	1.542
C7-C8	1.508
C8-O9	1.411
O9-C10	1.407
C7-C11	1.526
C11-C4	1.526
C1-H12	1.080
C1-H13	1.082
C2-H14	1.086
C3-H15	1.094
C3-H16	1.094
C4-H17	1.096
C5-H18	1.092
C5-H19	1.088
C6-H20	1.089
C6-H21	1.092
C7-H22	1.093
C8-H23	1.098
C8-H24	1.100
C10-H25	1.086
C10-H26	1.095
C10-H27	1.095
C11-H28	1.097
C11-H29	1.089

angle	value (degrees)
C1-C2-C3	124.7
C2-C3-C4	112.8
C3-C4-C5	114.0
C3-C4-C11	114.0
C5-C4-C11	103.1
C4-C5-C6	105.8
C5-C6-C7	106.0
C6-C7-C8	112.6
C6-C7-C11	104.0
C8-C7-C11	114.3
C7-C8-O9	109.1
C8-O9-C10	111.7
C7-C11-C4	103.4

**CSCC(=O)CP(C)C**

bond	length (Å)
C1-S2	1.802
S2-C3	1.809
C3-C4	1.510
C4=O5	1.215
C4-C6	1.502
C6-P7	1.859
P7-C8	1.833
P7-C9	1.835
C1-H10	1.087
C1-H11	1.087
C1-H12	1.088
C3-H13	1.090
C3-H14	1.088
C6-H15	1.090
C6-H16	1.091
C8-H17	1.089
C8-H18	1.091
C8-H19	1.090
C9-H20	1.089
C9-H21	1.091
C9-H22	1.090

angle	value (degrees)
C1-S2-C3	99.5
S2-C3-C4	109.1
C3-C4-O5	120.9
C3-C4-C6	117.0
O5-C4-C6	122.1
C4-C6-P7	109.4
C6-P7-C8	98.9
C6-P7-C9	98.0
C8-P7-C9	99.7